Computed geometry and vibrations of CC(=O)O[C@H]1C[C@H](C#N)CO1, C7H9NO3 (isolated molecules, Å, at the energy minimum):

20
CC(=O)O[C@H]1C[C@H](C#N)CO1
C -0.116 -1.214 -3.125
C -0.523 -0.055 -2.269
O -0.918 1.007 -2.662
O -0.394 -0.367 -0.951
C -0.676 0.696 -0.032
C -0.927 0.052 1.314
C 0.513 -0.192 1.779
C 0.652 -0.344 3.222
N 0.759 -0.446 4.369
C 1.231 1.055 1.236
O 0.447 1.506 0.129
H -0.297 -0.975 -4.167
H 0.940 -1.424 -2.969
H -0.676 -2.101 -2.836
H -1.482 1.301 -0.432
H -1.518 -0.856 1.244
H -1.422 0.764 1.971
H 0.902 -1.086 1.295
H 1.263 1.847 1.984
H 2.241 0.834 0.901

Vibrational wavenumbers, cm⁻¹: 48, 56, 64, 79, 113, 152, 210, 238, 338, 410, 500, 519, 536, 566, 605, 662, 770, 864, 894, 935, 956, 971, 1016, 1031, 1058, 1072, 1103, 1111, 1143, 1194, 1256, 1265, 1305, 1322, 1344, 1373, 1394, 1413, 1418, 1480, 1487, 1491, 1536, 1819, 2297, 3066, 3067, 3084, 3094, 3126, 3142, 3156, 3160, 3183
Zero-point energy: 99.3 kcal/mol
Entropy at 298.15 K (vibrations below 60 cm^-1 counted as 60): 440.0 J/(mol K)
Rotational constants (GHz): 3.063, 0.558, 0.528